## Proton affinities (computed, gas phase, 298.15 K, from a machine-learned potential, ±2 kJ/mol)

### NC(=O)N1CCCO1

ion formed,atom,proton affinity (kJ/mol)
NC(=[OH+])N1CCCO1,O,899.8

### C=CC(OC=CCC(C)=O)S(C)(=O)=O

ion formed,atom,proton affinity (kJ/mol)
C=CC(OC=CCC(C)=[OH+])S(C)(=O)=O,O,891.6
C=CC(OC=CCC(C)=O)S(C)(=O)=[OH+],O,857.5

### CC(=O)OCOCOCC(C)C

ion formed,atom,proton affinity (kJ/mol)
CC(=O)OCOC[OH+]CC(C)C,O,883.6
CC(=[OH+])OCOCOCC(C)C,O,877.6
CC(=O)OC[OH+]COCC(C)C,O,834.1
CC(=O)[OH+]COCOCC(C)C,O,803.5

### C=Cc1cccc(C(=O)COC)c1

ion formed,atom,proton affinity (kJ/mol)
C=Cc1cccc(C(=[OH+])COC)c1,O,854.0